Computed reaction enthalpies from bond strengths (isolated molecules, 298.15 K, bond dissociation enthalpies in kcal/mol, from a machine-learned potential, ±0.5 kcal/mol)

O=CC(CO)c1ccncc1 + hydrogen, [H][H] → OCCc1ccncc1 + formaldehyde, C=O: ΔH -1.0 kcal/mol
  broken: C-C in O=CC(CO)c1ccncc1 73.7, H-H in hydrogen, [H][H] 104.1
  formed: C-H in OCCc1ccncc1 90.7, C-H in formaldehyde, C=O 88.1